**Calculated bond strengths of NC(O)Cc1ncno1 (gas phase, 298.15 K, ±2 kJ/mol)**

bond: radicals formed; bond dissociation enthalpy (kJ/mol)
- C-C: N[CH]O + [CH2]c1ncno1; 336.1
- C-N: amino radical ([NH2]) + O[CH]Cc1ncno1; 372.0
- C-H: NC(O)[CH]c1ncno1 + hydrogen atom ([H]); 390.4
- C-H: N[C](O)Cc1ncno1 + hydrogen atom ([H]); 395.2
- C-O: N[CH]Cc1ncno1 + hydroxyl radical ([OH]); 397.8
- N-H: [NH]C(O)Cc1ncno1 + hydrogen atom ([H]); 430.5
- O-H: NC([O])Cc1ncno1 + hydrogen atom ([H]); 451.6
- C-C: [CH2]C(N)O + [c]1ncno1; 489.5
- C-H: NC(O)Cc1n[c]no1 + hydrogen atom ([H]); 498.5